**Bonds broken and formed, computed (isolated molecules, 298.15 K, bond dissociation enthalpies in kJ/mol, from a machine-learned potential, ±2 kJ/mol)**

O=C(O)OCCc1ccccc1 + OO → OCc1ccccc1 + O=C(O)OCO; broken C-C in O=C(O)OCCc1ccccc1 329.5, O-O in OO 209.5; formed C-O in OCc1ccccc1 340.2, C-O in O=C(O)OCO 424.6; ΔH 539.0 - 764.8 = -225.8 kJ/mol

O=C(O)OCF + Cl → O=C(O)Cl + OCF; broken C-O in O=C(O)OCF 402.5, Cl-H in Cl 431.1; formed C-Cl in O=C(O)Cl 352.0, O-H in OCF 435.8; ΔH 833.6 - 787.8 = 45.8 kJ/mol